Computed bond lengths and angles (gas phase, atoms numbered as in the SMILES, hydrogens last)

**O=C(O)[C@@H]1C[C@@H](S(=O)(=O)c2ccc3c(c2)CCN3)C[C@@H]1Cl**

bond: length (Å)
O1=C2: 1.201
C2-O3: 1.348
C2-C4: 1.502
C4-C5: 1.524
C5-C6: 1.539
C6-S7: 1.787
S7=O8: 1.439
S7=O9: 1.436
S7-C10: 1.750
C10:C11: 1.392
C11:C12: 1.391
C12:C13: 1.390
C13:C14: 1.403
C14:C15: 1.376
C14-C16: 1.507
C16-C17: 1.536
C17-N18: 1.470
C6-C19: 1.548
C19-C20: 1.521
C20-Cl21: 1.799
C20-C4: 1.527
C15:C10: 1.401
N18-C13: 1.386

angle: value (degrees)
O1-C2-O3: 123.1
O1-C2-C4: 125.6
O3-C2-C4: 111.3
C2-C4-C5: 114.2
C2-C4-C20: 114.8
C5-C4-C20: 103.9
C4-C5-C6: 104.0
C5-C6-S7: 112.1
C5-C6-C19: 106.8
S7-C6-C19: 107.7
C6-S7-O8: 107.1
C6-S7-O9: 106.9
C6-S7-C10: 104.6
O8-S7-O9: 120.1

**O=C(O)[C@@H]1C[C@@](S)(Br)C[C@@](Br)(C(F)(F)F)S1**

bond: length (Å)
O1=C2: 1.199
C2-O3: 1.344
C2-C4: 1.513
C4-C5: 1.516
C5-C6: 1.522
C6-S7: 1.817
C6-Br8: 1.973
C6-C9: 1.540
C9-C10: 1.527
C10-Br11: 1.976
C10-C12: 1.541
C12-F13: 1.331
C12-F14: 1.334
C12-F15: 1.329
C10-S16: 1.806
S16-C4: 1.831

angle: value (degrees)
O1-C2-O3: 123.9
O1-C2-C4: 125.1
O3-C2-C4: 111.0
C2-C4-C5: 111.1
C2-C4-S16: 105.8
C5-C4-S16: 112.1
C4-C5-C6: 111.6
C5-C6-S7: 111.5
C5-C6-Br8: 108.1
C5-C6-C9: 113.4
S7-C6-Br8: 102.2
S7-C6-C9: 114.4
Br8-C6-C9: 106.3
C6-C9-C10: 115.5

**O=C(O)[C@@H]1C[C@@](S)(Br)C[C@](Br)(C(F)(F)F)S1**

bond: length (Å)
O1=C2: 1.200
C2-O3: 1.342
C2-C4: 1.515
C4-C5: 1.517
C5-C6: 1.519
C6-S7: 1.819
C6-Br8: 1.966
C6-C9: 1.527
C9-C10: 1.534
C10-Br11: 1.963
C10-C12: 1.542
C12-F13: 1.327
C12-F14: 1.337
C12-F15: 1.331
C10-S16: 1.803
S16-C4: 1.816

angle: value (degrees)
O1-C2-O3: 123.8
O1-C2-C4: 124.5
O3-C2-C4: 111.7
C2-C4-C5: 110.5
C2-C4-S16: 107.1
C5-C4-S16: 111.9
C4-C5-C6: 112.8
C5-C6-S7: 110.8
C5-C6-Br8: 108.6
C5-C6-C9: 114.0
S7-C6-Br8: 101.7
S7-C6-C9: 109.2
Br8-C6-C9: 111.8
C6-C9-C10: 118.8

**O=C(O)[C@@H]1C[C@](S)(Br)C[C@](Br)(C(F)(F)F)S1**

bond: length (Å)
O1=C2: 1.200
C2-O3: 1.345
C2-C4: 1.510
C4-C5: 1.528
C5-C6: 1.524
C6-S7: 1.816
C6-Br8: 1.973
C6-C9: 1.531
C9-C10: 1.534
C10-Br11: 1.967
C10-C12: 1.541
C12-F13: 1.331
C12-F14: 1.327
C12-F15: 1.336
C10-S16: 1.802
S16-C4: 1.807

angle: value (degrees)
O1-C2-O3: 123.7
O1-C2-C4: 125.4
O3-C2-C4: 110.9
C2-C4-C5: 111.0
C2-C4-S16: 106.6
C5-C4-S16: 112.1
C4-C5-C6: 110.9
C5-C6-S7: 112.1
C5-C6-Br8: 106.4
C5-C6-C9: 112.8
S7-C6-Br8: 108.3
S7-C6-C9: 111.6
Br8-C6-C9: 105.1
C6-C9-C10: 117.1

**O=C(O)[C@@H]1C[C@@H](S)C[C@@H]1CCO**

bond: length (Å)
O1=C2: 1.204
C2-O3: 1.342
C2-C4: 1.520
C4-C5: 1.530
C5-C6: 1.547
C6-S7: 1.820
C6-C8: 1.537
C8-C9: 1.528
C9-C10: 1.523
C10-C11: 1.513
C11-O12: 1.434
C9-C4: 1.549

angle: value (degrees)
O1-C2-O3: 120.6
O1-C2-C4: 123.4
O3-C2-C4: 116.1
C2-C4-C5: 110.7
C2-C4-C9: 111.2
C5-C4-C9: 102.4
C4-C5-C6: 105.9
C5-C6-S7: 107.4
C5-C6-C8: 105.6
S7-C6-C8: 113.5
C6-C8-C9: 105.0
C8-C9-C10: 113.1
C8-C9-C4: 102.0
C10-C9-C4: 118.5

**O=C(O)[C@@H]1C[C@H](S)C[C@@H]1CCO**

bond: length (Å)
O1=C2: 1.205
C2-O3: 1.358
C2-C4: 1.504
C4-C5: 1.535
C5-C6: 1.551
C6-S7: 1.812
C6-C8: 1.535
C8-C9: 1.527
C9-C10: 1.523
C10-C11: 1.521
C11-O12: 1.417
C9-C4: 1.553

angle: value (degrees)
O1-C2-O3: 121.1
O1-C2-C4: 126.1
O3-C2-C4: 112.8
C2-C4-C5: 110.6
C2-C4-C9: 110.4
C5-C4-C9: 103.1
C4-C5-C6: 106.4
C5-C6-S7: 114.9
C5-C6-C8: 105.7
S7-C6-C8: 114.1
C6-C8-C9: 104.9
C8-C9-C10: 113.7
C8-C9-C4: 102.4
C10-C9-C4: 117.6